Enthalpies of homolysis (computed, isolated molecules, 298.15 K, machine-learned potential, ±0.02 eV)

CC(N=[N+]=[N-])c1cccs1

bond: radicals formed | enthalpy of homolysis (eV)
C-H: CC(N=[N+]=[N-])c1cc[c]s1 + [H] | 5.102
C-H: CC(N=[N+]=[N-])c1c[c]cs1 + [H] | 5.021
C-H: CC(N=[N+]=[N-])c1[c]ccs1 + [H] | 5.016
C-H: [CH2]C(N=[N+]=[N-])c1cccs1 + [H] | 4.470
C-C: C[CH]N=[N+]=[N-] + [c]1cccs1 | 4.276
C-H: C[C](N=[N+]=[N-])c1cccs1 + [H] | 3.508
C-C: [CH3] + [N-]=[N+]=N[CH]c1cccs1 | 3.114
C-N: C[CH]c1cccs1 + [N]=[N+]=[N-] | 2.502

O=C(O)C(COC(F)(F)F)c1ccccc1

C-F: O=C(O)C(CO[C](F)F)c1ccccc1 + [F] | 5.557
C-H: O=C(O)C(COC(F)(F)F)c1cc[c]cc1 + [H] | 4.904
C-H: O=C(O)C(COC(F)(F)F)c1[c]cccc1 + [H] | 4.903
C-H: O=C(O)C(COC(F)(F)F)c1c[c]ccc1 + [H] | 4.898
O-H: [O]C(=O)C(COC(F)(F)F)c1ccccc1 + [H] | 4.814
C-O: O=[C]C(COC(F)(F)F)c1ccccc1 + [OH] | 4.786
C-O: [O]CC(C(=O)O)c1ccccc1 + F[C](F)F | 4.544
C-H: O=C(O)C([CH]OC(F)(F)F)c1ccccc1 + [H] | 4.352
C-O: [CH2]C(C(=O)O)c1ccccc1 + [O]C(F)(F)F | 4.315
C-C: O=C(O)[CH]COC(F)(F)F + [c]1ccccc1 | 4.235
C-H: O=C(O)[C](COC(F)(F)F)c1ccccc1 + [H] | 3.824
C-C: O=[C]O + FC(F)(F)OC[CH]c1ccccc1 | 3.496
C-C: O=C(O)[CH]c1ccccc1 + [CH2]OC(F)(F)F | 3.216

CCCC(=O)OCC=O

C-H: [CH2]CCC(=O)OCC=O + [H] | 4.416
C-O: CCC[C]=O + [O]CC=O | 4.346
C-H: C[CH]CC(=O)OCC=O + [H] | 4.306
C-C: [CH2]CC + O=[C]OCC=O | 4.157
C-H: CC[CH]C(=O)OCC=O + [H] | 4.088
C-C: [CH3] + [CH2]CC(=O)OCC=O | 3.899
C-H: CCCC(=O)OC[C]=O + [H] | 3.882
C-H: CCCC(=O)O[CH]C=O + [H] | 3.865
C-C: [CH2]C + [CH2]C(=O)OCC=O | 3.728
C-C: [CH2]OC(=O)CCC + [CH]=O | 3.514
C-O: CCCC([O])=O + [CH2]C=O | 3.473

CC(C)C(C)OCc1ncc(S(C)(=O)=O)cc1F

C-F: CC(C)C(C)OCc1[c]cc(S(C)(=O)=O)cn1 + [F] | 5.384
C-H: CC(C)C(C)OCc1ncc(S(C)(=O)=O)[c]c1F + [H] | 5.014
C-H: CC(C)C(C)OCc1n[c]c(S(C)(=O)=O)cc1F + [H] | 4.749
C-H: [CH2]S(=O)(=O)c1cnc(COC(C)C(C)C)c(F)c1 + [H] | 4.494
C-H: [CH2]C(C)C(C)OCc1ncc(S(C)(=O)=O)cc1F + [H] | 4.428
C-H: [CH2]C(OCc1ncc(S(C)(=O)=O)cc1F)C(C)C + [H] | 4.385
C-H: C[C](C)C(C)OCc1ncc(S(C)(=O)=O)cc1F + [H] | 4.147
C-H: C[C](OCc1ncc(S(C)(=O)=O)cc1F)C(C)C + [H] | 4.142
C-C: [CH2]OC(C)C(C)C + CS(=O)(=O)c1cn[c]c(F)c1 | 4.139
C-C: [CH3] + C[CH]C(C)OCc1ncc(S(C)(=O)=O)cc1F | 3.810
C-O: C[CH]C(C)C + CS(=O)(=O)c1cnc(C[O])c(F)c1 | 3.787
C-C: CC(C)[CH]OCc1ncc(S(C)(=O)=O)cc1F + [CH3] | 3.749
C-C: C[CH]C + C[CH]OCc1ncc(S(C)(=O)=O)cc1F | 3.634
C-H: CC(C)C(C)O[CH]c1ncc(S(C)(=O)=O)cc1F + [H] | 3.514
C-S: CC(C)C(C)OCc1nc[c]cc1F + C[S](=O)=O | 3.488
C-O: CC(C)C(C)[O] + [CH2]c1ncc(S(C)(=O)=O)cc1F | 3.143
C-S: CC(C)C(C)OCc1ncc([S](=O)=O)cc1F + [CH3] | 3.114

C#CCC(O)(C#N)CC=O

C-H: [C]#CCC(O)(C#N)CC=O + [H] | 5.804
C-C: [C]#C + [CH2]C(O)(C#N)CC=O | 5.502
O-H: C#CCC([O])(C#N)CC=O + [H] | 4.849
C-C: C#CC[C](O)CC=O + [C]#N | 4.805
C-H: C#CCC(O)(C#N)[CH]C=O + [H] | 4.147
C-H: C#C[CH]C(O)(C#N)CC=O + [H] | 3.969
C-H: C#CCC(O)(C#N)C[C]=O + [H] | 3.947
C-O: C#CC[C](C#N)CC=O + [OH] | 3.794
C-C: C#CCC([CH2])(O)C#N + [CH]=O | 3.720
C-C: C#CC[C](O)C#N + [CH2]C=O | 3.155
C-C: C#C[CH2] + N#C[C](O)CC=O | 2.897

O=C(O)C1CCNCC1

C-O: O=[C]C1CCNCC1 + [OH] | 4.705
O-H: [O]C(=O)C1CCNCC1 + [H] | 4.705
C-H: O=C(O)C1[CH]CNCC1 + [H] | 4.347
N-H: O=C(O)C1CC[N]CC1 + [H] | 4.128
C-H: O=C(O)C1C[CH]NCC1 + [H] | 3.980
C-C: O=[C]O + [CH]1CCNCC1 | 3.962
C-H: O=C(O)[C]1CCNCC1 + [H] | 3.904